## Enthalpies of homolysis, computed (isolated molecules, 298.15 K, machine-learned potential, ±0.02 eV)

### OCCc1cccnc1O

bond	radicals formed	enthalpy of homolysis (eV)
C-O	OCCc1[c]nccc1 + [OH]	4.965
C-H	OCCc1c[c]cnc1O + [H]	4.962
C-H	OCCc1[c]ccnc1O + [H]	4.888
C-H	OCCc1cc[c]nc1O + [H]	4.693
C-C	[CH2]CO + Oc1[c]cccn1	4.591
O-H	[O]CCc1cccnc1O + [H]	4.543
C-O	[OH] + [CH2]Cc1cccnc1O	4.123
O-H	[O]c1ncccc1CCO + [H]	4.085
C-H	O[CH]Cc1cccnc1O + [H]	4.062
C-H	OC[CH]c1cccnc1O + [H]	3.844
C-C	[CH2]O + [CH2]c1cccnc1O	3.233

### OCCc1ncccc1Oc1ccccc1

bond	radicals formed	enthalpy of homolysis (eV)
C-H	OCCc1ncccc1Oc1cc[c]cc1 + [H]	4.928
C-H	OCCc1ncccc1Oc1[c]cccc1 + [H]	4.926
C-H	OCCc1nc[c]cc1Oc1ccccc1 + [H]	4.916
C-H	OCCc1ncc[c]c1Oc1ccccc1 + [H]	4.904
C-H	OCCc1ncccc1Oc1c[c]ccc1 + [H]	4.892
C-H	OCCc1n[c]ccc1Oc1ccccc1 + [H]	4.706
O-H	[O]CCc1ncccc1Oc1ccccc1 + [H]	4.648
C-C	[CH2]CO + [c]1ncccc1Oc1ccccc1	4.445
C-O	[OH] + [CH2]Cc1ncccc1Oc1ccccc1	4.224
C-H	O[CH]Cc1ncccc1Oc1ccccc1 + [H]	4.072
C-H	OC[CH]c1ncccc1Oc1ccccc1 + [H]	3.877
C-O	OCCc1[c]cccn1 + [O]c1ccccc1	3.508
C-O	[O]c1cccnc1CCO + [c]1ccccc1	3.492
C-C	[CH2]O + [CH2]c1ncccc1Oc1ccccc1	3.391